Calculated conformers of COC(=O)CNS(=O)(=O)c1cccc(C(N)=O)c1 (isolated molecules, atoms numbered as in the SMILES, hydrogens last, from a machine-learned potential, ±0.1 kcal/mol)

| conformer | shape | ΔE (kcal/mol) |
| --- | --- | --- |
| 1 | C1-O2-C3-O4 1°; O2-C3-C5-N6 157°; C3-C5-N6-S7 -88°; C5-N6-S7-O8 -53°; N6-S7-C10-C11 86° | 0.00 |
| 2 | C1-O2-C3-O4 -2°; O2-C3-C5-N6 -30°; C3-C5-N6-S7 -82°; C5-N6-S7-O8 -45°; N6-S7-C10-C11 90° | 1.76 |
| 3 | C1-O2-C3-O4 -1°; O2-C3-C5-N6 -162°; C3-C5-N6-S7 91°; C5-N6-S7-O8 -176°; N6-S7-C10-C11 93° | 2.55 |
| 4 | C1-O2-C3-O4 -1°; O2-C3-C5-N6 -164°; C3-C5-N6-S7 91°; C5-N6-S7-O8 -176°; N6-S7-C10-C11 92° | 2.58 |
| 5 | C1-O2-C3-O4 -1°; O2-C3-C5-N6 172°; C3-C5-N6-S7 154°; C5-N6-S7-O8 -27°; N6-S7-C10-C11 76° | 2.92 |